## Computed reaction thermochemistry (gas phase, 298.15 K, ±0.4 to 0.9 kcal/mol)

reaction	heat of reaction (kcal/mol)	Gibbs energy of reaction (kcal/mol)	log10 K
C=C=CCN + BrBr → C=C(Br)C(Br)CN	-39.1	-27.3	20.0
C=C=CCN + [H][H] → C=CCCN	-39.1	-30.1	22.0
C=C=CCN + O → NCC=CCO	-18.2	-7.3	5.3
C=C=CCN + [H][H] → CC=CCN	-40.7	-32.0	23.4
C=C=CCN + C=CC=C → NCC=C1CC=CCC1	-49.7	-35.1	25.7
C=C=CCN + C → C=C=CC + CN	4.8	2.9	-2.1
C=C=CCN + Br → CC(Br)=CCN	-28.9	-18.3	13.4
C=C=CCN + C=CC=C → C=C1CC=CCC1CN	-51.1	-36.0	26.4
O=[N+]([O-])C1CN(Br)CCO1 + 3 [H][H] → NC1CN(Br)CCO1 + 2 O	-113.9	-110.4	80.9
O=[N+]([O-])C1CN(Br)CCO1 + ClCl → O=[N+]([O-])C1CN(Br)C(Cl)CO1 + Cl	-28.7	-27.3	20.0
O=[N+]([O-])C1CN(Br)CCO1 + ClCl → O=[N+]([O-])C1OCCN(Br)C1Cl + Cl	-29.3	-28.4	20.8
C#CC1C=CCCC1[SiH3] + Cl → C#CC1C([SiH3])CCCC1Cl	-15.8	-4.6	3.4
C#CC1C=CCCC1[SiH3] + Cl → C#CC1CC(Cl)CCC1[SiH3]	-17.1	-6.1	4.5
C#CC1C=CCCC1[SiH3] + BrBr → C#CC1C([SiH3])CCC(Br)C1Br	-29.9	-18.0	13.2
C#CC1C=CCCC1[SiH3] + O → C#CC1CC(O)CCC1[SiH3]	-11.5	-0.1	0.1
C#CC1C=CCCC1[SiH3] + Br → C#CC1C([SiH3])CCCC1Br	-18.6	-7.3	5.3
C#CC1C=CCCC1[SiH3] + ClCl → C#CC1(Cl)C=CCCC1[SiH3] + Cl	-29.2	-28.3	20.7
C#CC1C=CCCC1[SiH3] + Br → C#CC1CC(Br)CCC1[SiH3]	-19.2	-8.2	6.0
C#CC1C=CCCC1[SiH3] + O → C#CC1C(O)CCCC1[SiH3]	-12.7	-1.0	0.8
Fc1cc(Cl)no1 + O[N+](=O)[O-] → O=[N+]([O-])c1c(Cl)noc1F + O	-17.4	-16.2	11.9
Fc1cc(Cl)no1 + ClCl → Fc1onc(Cl)c1Cl + Cl	-21.9	-21.5	15.8
CCC1CCCC(c2ccccc2)N1 + O[N+](=O)[O-] → CCC1CCCC(c2cccc([N+](=O)[O-])c2)N1 + O	-31.1	-29.5	21.6
CCC1CCCC(c2ccccc2)N1 + ClCl → CCC1CC(Cl)CC(c2ccccc2)N1 + Cl	-31.9	-31.2	22.9
CCC1CCCC(c2ccccc2)N1 + ClCl → ClCCC1CCCC(c2ccccc2)N1 + Cl	-28.5	-27.7	20.3
CCC1CCCC(c2ccccc2)N1 + O[N+](=O)[O-] → CCC1CCCC(c2ccccc2[N+](=O)[O-])N1 + O	-28.1	-26.2	19.2
CCC1CCCC(c2ccccc2)N1 + C → CC + CC1CCCC(c2ccccc2)N1	2.4	1.5	-1.1
CCC1CCCC(c2ccccc2)N1 + ClCl → CCC1CCCC(c2ccccc2Cl)N1 + Cl	-27.2	-26.4	19.3
CCC1CCCC(c2ccccc2)N1 + ClCl → CCC1CCCC(c2cccc(Cl)c2)N1 + Cl	-29.7	-29.1	21.3
CN(C)c1cccc(C(=O)NCN)c1 + O → CN(C)c1cccc(C(=O)O)c1 + NCN	5.9	4.9	-3.6
CN(C)c1cccc(C(=O)NCN)c1 + O[N+](=O)[O-] → CN(C)c1ccc([N+](=O)[O-])c(C(=O)NCN)c1 + O	-27.8	-26.6	19.5
CN(C)c1cccc(C(=O)NCN)c1 + ClCl → CN(C)c1cc(C(=O)NCN)ccc1Cl + Cl	-26.2	-25.0	18.3
CN(C)c1cccc(C(=O)NCN)c1 + ClCl → CN(CCl)c1cccc(C(=O)NCN)c1 + Cl	-33.0	-32.1	23.5
CN(C)c1cccc(C(=O)NCN)c1 + O[N+](=O)[O-] → CN(C)c1cc(C(=O)NCN)ccc1[N+](=O)[O-] + O	-22.9	-21.0	15.4
CN(C)c1cccc(C(=O)NCN)c1 + C → Cc1cccc(N(C)C)c1 + NCNC=O	9.6	6.5	-4.7
CN(C)c1cccc(C(=O)NCN)c1 + ClCl → CN(C)c1cccc(C(=O)NCN)c1Cl + Cl	-23.9	-22.4	16.4
CN(C)c1cccc(C(=O)NCN)c1 + ClCl → CN(C)c1cccc(C(=O)NC(N)Cl)c1 + Cl	-31.2	-30.6	22.4
CC(C)c1cscc1C(F)(F)F + O[N+](=O)[O-] → CC(C)c1c(C(F)(F)F)csc1[N+](=O)[O-] + O	-21.3	-19.2	14.1
CC(C)c1cscc1C(F)(F)F + ClCl → CC(C)c1csc(Cl)c1C(F)(F)F + Cl	-22.0	-21.3	15.6
CC(C)c1cscc1C(F)(F)F + ClCl → CC(CCl)c1cscc1C(F)(F)F + Cl	-29.0	-28.0	20.5
CC(C)c1cscc1C(F)(F)F + ClCl → CC(C)(Cl)c1cscc1C(F)(F)F + Cl	-28.0	-26.3	19.3
CC(C)c1cscc1C(F)(F)F + ClCl → CC(C)c1c(C(F)(F)F)csc1Cl + Cl	-24.7	-24.0	17.6
CC(C)c1cscc1C(F)(F)F + C → Cc1cscc1C(C)C + FC(F)F	5.6	3.6	-2.6
CC(C)c1cscc1C(F)(F)F + O[N+](=O)[O-] → CC(C)c1csc([N+](=O)[O-])c1C(F)(F)F + O	-18.0	-15.7	11.5
C#CCNC(=O)NCC + ClCl → C#CCNC(=O)NCCCl + Cl	-29.8	-29.2	21.4
C#CCNC(=O)NCC + O → C#CCNC(=O)O + CCN	4.2	2.5	-1.8
C#CCNC(=O)NCC + [H][H] → C=CCNC(=O)NCC	-42.2	-32.9	24.1
C#CCNC(=O)NCC + O → C#CCN + CCNC(=O)O	1.7	0.0	-0.0
C#CCNC(=O)NCC + ClCl → C#CCNC(=O)NC(C)Cl + Cl	-33.1	-32.2	23.6
C#CCNC(=O)NCC + C → C#CC + CCNC(=O)NC	1.1	-0.4	0.3